Bond lengths and angles (calculated, isolated molecules, atoms numbered as in the SMILES, hydrogens last)

C=CCOC(=O)/C=C/C1CCC1

{"bond": "C1=C2", "length_angstrom": 1.330}
{"bond": "C2-C3", "length_angstrom": 1.489}
{"bond": "C3-O4", "length_angstrom": 1.439}
{"bond": "O4-C5", "length_angstrom": 1.347}
{"bond": "C5=O6", "length_angstrom": 1.207}
{"bond": "C5-C7", "length_angstrom": 1.476}
{"bond": "C7=C8", "length_angstrom": 1.336}
{"bond": "C8-C9", "length_angstrom": 1.481}
{"bond": "C9-C10", "length_angstrom": 1.552}
{"bond": "C10-C11", "length_angstrom": 1.543}
{"bond": "C11-C12", "length_angstrom": 1.543}
{"bond": "C12-C9", "length_angstrom": 1.552}

{"angle": "C1-C2-C3", "value_degrees": 123.1}
{"angle": "C2-C3-O4", "value_degrees": 107.5}
{"angle": "C3-O4-C5", "value_degrees": 114.4}
{"angle": "O4-C5-O6", "value_degrees": 123.3}
{"angle": "O4-C5-C7", "value_degrees": 110.7}
{"angle": "O6-C5-C7", "value_degrees": 125.9}
{"angle": "C5-C7-C8", "value_degrees": 120.5}
{"angle": "C7-C8-C9", "value_degrees": 125.1}
{"angle": "C8-C9-C10", "value_degrees": 118.2}
{"angle": "C8-C9-C12", "value_degrees": 118.2}
{"angle": "C10-C9-C12", "value_degrees": 87.3}
{"angle": "C9-C10-C11", "value_degrees": 88.5}
{"angle": "C10-C11-C12", "value_degrees": 88.0}
{"angle": "C11-C12-C9", "value_degrees": 88.5}

C=CCOC(=O)/C=C\C1CCC1

{"bond": "C1=C2", "length_angstrom": 1.331}
{"bond": "C2-C3", "length_angstrom": 1.493}
{"bond": "C3-O4", "length_angstrom": 1.441}
{"bond": "O4-C5", "length_angstrom": 1.349}
{"bond": "C5=O6", "length_angstrom": 1.209}
{"bond": "C5-C7", "length_angstrom": 1.477}
{"bond": "C7=C8", "length_angstrom": 1.340}
{"bond": "C8-C9", "length_angstrom": 1.482}
{"bond": "C9-C10", "length_angstrom": 1.551}
{"bond": "C10-C11", "length_angstrom": 1.543}
{"bond": "C11-C12", "length_angstrom": 1.543}
{"bond": "C12-C9", "length_angstrom": 1.552}

{"angle": "C1-C2-C3", "value_degrees": 122.6}
{"angle": "C2-C3-O4", "value_degrees": 111.4}
{"angle": "C3-O4-C5", "value_degrees": 115.3}
{"angle": "O4-C5-O6", "value_degrees": 123.0}
{"angle": "O4-C5-C7", "value_degrees": 109.6}
{"angle": "O6-C5-C7", "value_degrees": 127.4}
{"angle": "C5-C7-C8", "value_degrees": 125.4}
{"angle": "C7-C8-C9", "value_degrees": 129.1}
{"angle": "C8-C9-C10", "value_degrees": 117.3}
{"angle": "C8-C9-C12", "value_degrees": 117.4}
{"angle": "C10-C9-C12", "value_degrees": 87.3}
{"angle": "C9-C10-C11", "value_degrees": 88.4}
{"angle": "C10-C11-C12", "value_degrees": 87.9}
{"angle": "C11-C12-C9", "value_degrees": 88.3}

CS(=O)(=O)CC(=O)SCC(F)(F)F

{"bond": "C1-S2", "length_angstrom": 1.762}
{"bond": "S2=O3", "length_angstrom": 1.431}
{"bond": "S2=O4", "length_angstrom": 1.431}
{"bond": "S2-C5", "length_angstrom": 1.794}
{"bond": "C5-C6", "length_angstrom": 1.511}
{"bond": "C6=O7", "length_angstrom": 1.206}
{"bond": "C6-S8", "length_angstrom": 1.766}
{"bond": "S8-C9", "length_angstrom": 1.795}
{"bond": "C9-C10", "length_angstrom": 1.509}
{"bond": "C10-F11", "length_angstrom": 1.332}
{"bond": "C10-F12", "length_angstrom": 1.336}
{"bond": "C10-F13", "length_angstrom": 1.337}

{"angle": "C1-S2-O3", "value_degrees": 108.6}
{"angle": "C1-S2-O4", "value_degrees": 108.8}
{"angle": "C1-S2-C5", "value_degrees": 104.1}
{"angle": "O3-S2-O4", "value_degrees": 120.6}
{"angle": "O3-S2-C5", "value_degrees": 106.2}
{"angle": "O4-S2-C5", "value_degrees": 107.3}
{"angle": "S2-C5-C6", "value_degrees": 111.6}
{"angle": "C5-C6-O7", "value_degrees": 122.7}
{"angle": "C5-C6-S8", "value_degrees": 112.5}
{"angle": "O7-C6-S8", "value_degrees": 124.8}
{"angle": "C6-S8-C9", "value_degrees": 99.1}
{"angle": "S8-C9-C10", "value_degrees": 112.6}
{"angle": "C9-C10-F11", "value_degrees": 112.2}
{"angle": "C9-C10-F12", "value_degrees": 111.8}

C=Cc1ccc2ccc(OC(C)=O)nc2c1

{"bond": "C1=C2", "length_angstrom": 1.337}
{"bond": "C2-C3", "length_angstrom": 1.467}
{"bond": "C3:C4", "length_angstrom": 1.421}
{"bond": "C4:C5", "length_angstrom": 1.368}
{"bond": "C5:C6", "length_angstrom": 1.416}
{"bond": "C6:C7", "length_angstrom": 1.414}
{"bond": "C7:C8", "length_angstrom": 1.366}
{"bond": "C8:C9", "length_angstrom": 1.413}
{"bond": "C9-O10", "length_angstrom": 1.388}
{"bond": "O10-C11", "length_angstrom": 1.363}
{"bond": "C11-C12", "length_angstrom": 1.497}
{"bond": "C11=O13", "length_angstrom": 1.199}
{"bond": "C9:N14", "length_angstrom": 1.295}
{"bond": "N14:C15", "length_angstrom": 1.367}
{"bond": "C15:C16", "length_angstrom": 1.412}
{"bond": "C16:C3", "length_angstrom": 1.378}
{"bond": "C15:C6", "length_angstrom": 1.413}

{"angle": "C1-C2-C3", "value_degrees": 126.4}
{"angle": "C2-C3-C4", "value_degrees": 122.1}
{"angle": "C2-C3-C16", "value_degrees": 119.0}
{"angle": "C4-C3-C16", "value_degrees": 118.8}
{"angle": "C3-C4-C5", "value_degrees": 121.0}
{"angle": "C4-C5-C6", "value_degrees": 120.7}
{"angle": "C5-C6-C7", "value_degrees": 123.3}
{"angle": "C5-C6-C15", "value_degrees": 118.9}
{"angle": "C7-C6-C15", "value_degrees": 117.8}
{"angle": "C6-C7-C8", "value_degrees": 119.4}
{"angle": "C7-C8-C9", "value_degrees": 117.5}
{"angle": "C8-C9-O10", "value_degrees": 118.7}
{"angle": "C8-C9-N14", "value_degrees": 125.9}
{"angle": "O10-C9-N14", "value_degrees": 115.2}